## Electron affinities of radicals, calculated (isolated molecules, 298.15 K, from a machine-learned potential, ±0.02 eV)

radical	anion	electron affinity (eV)
O=C(O)C([N]Br)C(F)F	O=C(O)C([N-]Br)C(F)F	2.869
[O]C(=O)C(NBr)C(F)F	O=C([O-])C(NBr)C(F)F	4.428